Reaction enthalpies from bond strengths (calculated, gas phase, 298.15 K, bond dissociation enthalpies in kcal/mol, ±0.5 kcal/mol)

CC(=O)CNC(=O)OCC=O + ammonia (N) -> formamide (NC=O) + COC(=O)NCC(C)=O; broken C-C in CC(=O)CNC(=O)OCC=O 81.0, N-H in ammonia (N) 107.2; formed C-N in formamide (NC=O) 99.4, C-H in COC(=O)NCC(C)=O 99.1; ΔH 188.2 - 198.5 = -10.3 kcal/mol

N#CCNS(=O)(=O)c1cccc(C=O)c1 + chlorine (ClCl) -> N#CCNS(=O)(=O)c1cccc(C=O)c1Cl + hydrogen chloride (Cl); broken C-H in N#CCNS(=O)(=O)c1cccc(C=O)c1 115.0, Cl-Cl in chlorine (ClCl) 57.8; formed C-Cl in N#CCNS(=O)(=O)c1cccc(C=O)c1Cl 92.4, H-Cl in hydrogen chloride (Cl) 103.0; ΔH 172.8 - 195.4 = -22.6 kcal/mol

O=CCC(Br)CCCl + hydrogen ([H][H]) -> hydrogen bromide (Br) + O=CCCCCCl; broken Br-C in O=CCC(Br)CCCl 70.6, H-H in hydrogen ([H][H]) 104.1; formed Br-H in hydrogen bromide (Br) 87.2, C-H in O=CCCCCCl 99.8; ΔH 174.7 - 187.0 = -12.3 kcal/mol